## Conformers, computed (isolated molecules, atoms numbered as in the SMILES, hydrogens last, from a machine-learned potential, ±0.4 kJ/mol)

### COC(=O)c1csc(N)n1

conformer	shape	energy above the lowest (kJ/mol)
1	C1-O2-C3-O4 0°; O2-C3-C5-C6 180°; S7-C8-N9-H15 167°	0.00
2	C1-O2-C3-O4 0°; O2-C3-C5-C6 1°; S7-C8-N9-H15 35°	2.05
3	C1-O2-C3-O4 -163°; O2-C3-C5-C6 -153°; S7-C8-N9-H15 -167°	32.43

### COC(=O)c1csc(S(C)(=O)=O)n1

conformer	shape	energy above the lowest (kJ/mol)
1	C1-O2-C3-O4 0°; O2-C3-C5-C6 179°; S7-C8-S9-C10 -130°	0.00
2	C1-O2-C3-O4 0°; O2-C3-C5-C6 -4°; S7-C8-S9-C10 -136°	2.40
3	C1-O2-C3-O4 0°; O2-C3-C5-C6 -180°; S7-C8-S9-C10 179°	3.26

### COC(=O)c1csc(SC)n1

conformer	shape	energy above the lowest (kJ/mol)
1	C1-O2-C3-O4 0°; O2-C3-C5-C6 180°; S7-C8-S9-C10 -180°	0.00
2	C1-O2-C3-O4 0°; O2-C3-C5-C6 1°; S7-C8-S9-C10 180°	1.62

### COC(=O)c1nc(Br)cs1

conformer	shape	energy above the lowest (kJ/mol)
1	C1-O2-C3-O4 0°; O2-C3-C5-N6 0°	0.00
2	C1-O2-C3-O4 0°; O2-C3-C5-N6 -180°	4.18
3	C1-O2-C3-O4 -180°; O2-C3-C5-N6 0°	27.42

### COC(=O)c1nc(C(=O)O)cs1

conformer	shape	energy above the lowest (kJ/mol)
1	C1-O2-C3-O4 0°; O2-C3-C5-N6 0°; N6-C7-C8-O9 180°; C7-C8-O10-H16 0°; hydrogen bond O10-H···N6 2.09 Å	0.00
2	C1-O2-C3-O4 0°; O2-C3-C5-N6 -180°; N6-C7-C8-O9 -180°; C7-C8-O10-H16 0°; hydrogen bond O10-H···N6 2.09 Å	2.67
3	C1-O2-C3-O4 0°; O2-C3-C5-N6 1°; N6-C7-C8-O9 -180°; C7-C8-O10-H16 180°	6.54
4	C1-O2-C3-O4 0°; O2-C3-C5-N6 1°; N6-C7-C8-O9 1°; C7-C8-O10-H16 -180°	9.32
5	C1-O2-C3-O4 0°; O2-C3-C5-N6 180°; N6-C7-C8-O9 180°; C7-C8-O10-H16 -180°	10.81

### COC(=O)c1nc(C(C)C)cs1

conformer	shape	energy above the lowest (kJ/mol)
1	C1-O2-C3-O4 0°; O2-C3-C5-N6 0°; N6-C7-C8-C9 -62°	0.00
2	C1-O2-C3-O4 0°; O2-C3-C5-N6 180°; N6-C7-C8-C9 62°	3.06
3	C1-O2-C3-O4 0°; O2-C3-C5-N6 -179°; N6-C7-C8-C9 176°	3.50
4	C1-O2-C3-O4 0°; O2-C3-C5-N6 0°; N6-C7-C8-C9 -118°	5.79
5	C1-O2-C3-O4 0°; O2-C3-C5-N6 180°; N6-C7-C8-C9 118°	8.97